Conformers (calculated, isolated molecules, atoms numbered as in the SMILES, hydrogens last, ±0.1 kcal/mol)

CP(C)Nc1c([N+](=O)[O-])cccc1S(N)(=O)=O:

conformer  shape                                                                                                                               relative energy (kcal/mol)
1          C1-P2-N4-C5 -133°; P2-N4-C5-C6 34°; C5-C6-N7-O8 42°; C12-C13-S14-N15 -108°; C13-S14-N15-H28 -64°; hydrogen bond N4-H···O17 1.99 Å   0.00
2          C1-P2-N4-C5 142°; P2-N4-C5-C6 139°; C5-C6-N7-O8 -157°; C12-C13-S14-N15 -96°; C13-S14-N15-H28 -89°; hydrogen bond N4-H···O9 1.81 Å   0.03
3          C1-P2-N4-C5 119°; P2-N4-C5-C6 44°; C5-C6-N7-O8 -143°; C12-C13-S14-N15 17°; C13-S14-N15-H28 -122°; hydrogen bond N4-H···O17 2.05 Å   1.92
4          C1-P2-N4-C5 153°; P2-N4-C5-C6 97°; C5-C6-N7-O8 33°; C12-C13-S14-N15 118°; C13-S14-N15-H28 -137°; hydrogen bond N4-H···O8 2.00 Å     2.35
5          C1-P2-N4-C5 -148°; P2-N4-C5-C6 -132°; C5-C6-N7-O8 158°; C12-C13-S14-N15 -38°; C13-S14-N15-H28 135°; hydrogen bond N4-H···O9 1.85 Å  4.29

NCCNc1cccc(C(F)(F)F)c1:

conformer  shape                                                                                      relative energy (kcal/mol)
1          H15-N1-C2-C3 168°; N1-C2-C3-N4 -56°; C2-C3-N4-C5 173°; C3-N4-C5-C6 19°; C8-C9-C10-F11 89°  0.00
2          H15-N1-C2-C3 80°; N1-C2-C3-N4 61°; C2-C3-N4-C5 69°; C3-N4-C5-C6 28°; C8-C9-C10-F11 96°     1.45
3          H15-N1-C2-C3 165°; N1-C2-C3-N4 55°; C2-C3-N4-C5 62°; C3-N4-C5-C6 -158°; C8-C9-C10-F11 79°  1.51
4          H15-N1-C2-C3 180°; N1-C2-C3-N4 61°; C2-C3-N4-C5 89°; C3-N4-C5-C6 167°; C8-C9-C10-F11 92°   1.60
5          H15-N1-C2-C3 -180°; N1-C2-C3-N4 61°; C2-C3-N4-C5 88°; C3-N4-C5-C6 -13°; C8-C9-C10-F11 30°  1.85

CC(C)COc1nnc(C(C)C)o1:

conformer  shape                                                                     relative energy (kcal/mol)
1          C1-C2-C4-O5 -176°; C2-C4-O5-C6 180°; C4-O5-C6-N7 0°; N8-C9-C10-C11 117°   0.00
2          C1-C2-C4-O5 -176°; C2-C4-O5-C6 -179°; C4-O5-C6-N7 1°; N8-C9-C10-C11 117°  0.15
3          C1-C2-C4-O5 -60°; C2-C4-O5-C6 -81°; C4-O5-C6-N7 -1°; N8-C9-C10-C11 -119°  0.16
4          C1-C2-C4-O5 63°; C2-C4-O5-C6 -180°; C4-O5-C6-N7 0°; N8-C9-C10-C11 118°    0.43
5          C1-C2-C4-O5 -176°; C2-C4-O5-C6 -105°; C4-O5-C6-N7 -1°; N8-C9-C10-C11 -6°  0.84

O=C(O)c1ccc(Oc2ccoc2)c(C(=O)C(F)(F)F)c1:

conformer  shape                                                                                        relative energy (kcal/mol)
1          O1-C2-O3-H22 0°; O1-C2-C4-C5 0°; C6-C7-O8-C9 25°; C7-O8-C9-C10 62°; C7-C14-C15-O16 -147°     0.00
2          O1-C2-O3-H22 0°; O1-C2-C4-C5 179°; C6-C7-O8-C9 -25°; C7-O8-C9-C10 -62°; C7-C14-C15-O16 145°  0.34
3          O1-C2-O3-H22 0°; O1-C2-C4-C5 180°; C6-C7-O8-C9 -5°; C7-O8-C9-C10 81°; C7-C14-C15-O16 143°    0.77
4          O1-C2-O3-H22 0°; O1-C2-C4-C5 1°; C6-C7-O8-C9 -40°; C7-O8-C9-C10 153°; C7-C14-C15-O16 147°    1.02
5          O1-C2-O3-H22 0°; O1-C2-C4-C5 0°; C6-C7-O8-C9 74°; C7-O8-C9-C10 -176°; C7-C14-C15-O16 148°    2.13

F[C@@H]1CC[C@@H](CCc2cccc3ncsc23)C1:

conformer  shape                                                   relative energy (kcal/mol)
1          C4-C5-C6-C7 -63°; C5-C6-C7-C8 -62°; C6-C7-C8-C9 104°    0.00
2          C4-C5-C6-C7 -65°; C5-C6-C7-C8 -64°; C6-C7-C8-C9 103°    0.05
3          C4-C5-C6-C7 -179°; C5-C6-C7-C8 -178°; C6-C7-C8-C9 -99°  0.15
4          C4-C5-C6-C7 -63°; C5-C6-C7-C8 -178°; C6-C7-C8-C9 -99°   0.18
5          C4-C5-C6-C7 -66°; C5-C6-C7-C8 -63°; C6-C7-C8-C9 -62°    0.55

F[C@@H]1CC[C@H](CCc2cccc3ncsc23)C1:

conformer  shape                                                 relative energy (kcal/mol)
1          C4-C5-C6-C7 177°; C5-C6-C7-C8 -61°; C6-C7-C8-C9 104°  0.00
2          C4-C5-C6-C7 62°; C5-C6-C7-C8 58°; C6-C7-C8-C9 -110°   0.05
3          C4-C5-C6-C7 174°; C5-C6-C7-C8 -62°; C6-C7-C8-C9 -67°  0.33
4          C4-C5-C6-C7 176°; C5-C6-C7-C8 175°; C6-C7-C8-C9 99°   0.36
5          C4-C5-C6-C7 61°; C5-C6-C7-C8 175°; C6-C7-C8-C9 97°    0.48